**Computed reaction thermochemistry (gas phase, 298.15 K, machine-learned potential, ±3 kJ/mol)**

{"reaction": "C=Cc1ccc2c(N)c[nH]c2c1 + bromine, BrBr -> Nc1c[nH]c2cc(C(Br)CBr)ccc12", "type": "addition of bromine to the C=C bond", "delta_h_kj_per_mol": -113}
{"reaction": "C=Cc1cc2ccccc2[nH]1 + water, O -> OCCc1cc2ccccc2[nH]1", "type": "addition of water to the C=C bond", "delta_h_kj_per_mol": -31}
{"reaction": "C[Si](C)(C)C1CCC=CC1CCO + hydrogen bromide, Br -> C[Si](C)(C)C1CCCC(Br)C1CCO", "type": "addition of hydrogen bromide to the C=C bond", "delta_h_kj_per_mol": -71}
{"reaction": "CCCC(=O)CSC + methanol, CO -> CCCC(O)(CSC)OC", "type": "addition of methanol to the carbonyl group", "delta_h_kj_per_mol": -37}
{"reaction": "CC(=S)c1ccccc1 + methane, C -> CC=S + toluene, Cc1ccccc1", "type": "exchange of groups with methane", "delta_h_kj_per_mol": 38}
{"reaction": "CC(=O)ON=CC=O + hydrogen peroxide, OO -> CC(=O)ON=CC(=O)O + water, O", "type": "oxidation of the C(=O)-H group with hydrogen peroxide", "delta_h_kj_per_mol": -359}
{"reaction": "CC(C)(C)CCCCCN + methane, C -> CCCC(C)(C)C + CCCN", "type": "exchange of groups with methane", "delta_h_kj_per_mol": 10}
{"reaction": "CC(CN)CO -> C=C(C)CN + water, O", "type": "loss of water", "delta_h_kj_per_mol": 39}